Enthalpies of isomers (calculated, isolated molecules, 298.15 K)

**C10H17N5O5S2 (±0.3 kcal/mol)**

| isomer | relative enthalpy (kcal/mol) |
| --- | --- |
| CS(=O)(=O)/C(=N\O)[C@H]1CCN[C@@H](S(=O)(=O)Nc2cnc[nH]2)C1 | 2.7 |
| CS(=O)(=O)/C(=N\O)[C@H]1CCN[C@H](S(=O)(=O)Nc2cnc[nH]2)C1 | 1.4 |
| CS(=O)(=O)/C(=N/O)[C@H]1CCN[C@H](S(=O)(=O)Nc2cnc[nH]2)C1 | 0.3 |
| CS(=O)(=O)/C(=N/O)[C@H]1CCN[C@@H](S(=O)(=O)Nc2cnc[nH]2)C1 | 0.0 |

**C3H4ClNO3 (±0.18 kcal/mol)**

| isomer | relative enthalpy (kcal/mol) |
| --- | --- |
| O=C(O)C/C(Cl)=N\O | 2.3 |
| O=C(O)C/C(Cl)=N/O | 0.0 |

**C11H8O4 (±0.7 kcal/mol)**

| isomer | relative enthalpy (kcal/mol) |
| --- | --- |
| C#Cc1ccc(C(=O)OC)c(C(=O)O)c1 | 34.9 |
| C#CCOC(=O)c1cccc(C(=O)O)c1 | 33.8 |
| C#Cc1cccc(C(=O)OCC(=O)O)c1 | 32.4 |
| CC(=O)Oc1ccc2cc(C=O)oc2c1 | 18.8 |
| COC(=O)c1cc2ccc(C=O)cc2o1 | 18.6 |
| COC(=O)c1ccc2cc(C=O)oc2c1 | 17.8 |
| CC(=O)Oc1cc2ccc(C=O)cc2o1 | 16.5 |
| CC(=O)Oc1cc(=O)c2ccccc2o1 | 9.9 |
| CC(=O)c1ccc2cc(C(=O)O)oc2c1 | 3.1 |
| CC(=O)c1cc2ccc(C(=O)O)cc2o1 | 0.0 |

**C15H17BrN2O (±0.3 kcal/mol)**

| isomer | relative enthalpy (kcal/mol) |
| --- | --- |
| CC(=O)N[C@H]1C[C@H](C#N)C[C@@]1(Br)Cc1ccccc1 | 4.8 |
| CC(=O)N[C@H]1C[C@@H](C#N)C[C@@]1(Br)Cc1ccccc1 | 2.8 |
| CC(=O)N[C@H]1C[C@@H](C#N)C[C@]1(Br)Cc1ccccc1 | 0.8 |
| CC(=O)N[C@H]1C[C@H](C#N)C[C@]1(Br)Cc1ccccc1 | 0.0 |